Calculated positions (Å) and forces (kcal/mol/Å, ±0.2), a distorted molecule. Atoms in the order of the SMILES, hydrogens last

## CN(C)/C=C/C(=O)OCCO

Energy above the relaxed shape: 13.8 kcal/mol

atom  x (Å)   y (Å)   z (Å)   Fx (kcal/mol/Å)  Fy (kcal/mol/Å)  Fz (kcal/mol/Å)
C1    2.346   2.502   -1.627  -4.7             1.4              -2.0
N2    2.140   1.154   -1.144  32.6             7.8              -6.5
C3    3.380   0.537   -0.588  -189.3           -85.6            103.2
C4    0.893   0.734   -0.851  9.9              -4.5             4.0
C5    0.550   -0.343  -0.104  -1.1             -1.1             0.3
C6    -0.861  -0.652  0.035   1.9              -0.6             0.4
O7    -1.778  -0.051  -0.497  -0.9             0.8              -0.5
O8    -1.055  -1.704  0.851   -0.6             -0.4             0.3
C9    -2.408  -2.178  0.997   0.4              0.8              -0.5
C10   -3.268  -1.310  1.895   -0.2             0.1              0.6
O11   -3.927  -0.259  1.229   -0.1             -0.3             0.0
H12   1.448   2.843   -2.135  -0.1             1.4              -0.5
H13   2.571   3.196   -0.812  0.0              -0.1             0.1
H14   3.174   2.519   -2.334  -0.2             0.3              -0.4
H15   3.199   -0.581  -0.684  17.5             28.4             -3.5
H16   4.185   0.852   -0.999  118.2            49.7             -64.5
H17   3.322   0.692   0.544   14.7             1.2              -30.4
H18   0.092   1.320   -1.286  1.0              1.1              -0.1
H19   1.261   -0.973  0.402   0.6              -0.2             0.3
H20   -2.283  -3.161  1.444   0.1              -0.4             0.1
H21   -2.867  -2.276  0.014   0.1              -0.1             0.3
H22   -4.044  -1.940  2.332   0.1              0.0              -0.1
H23   -2.643  -0.938  2.716   -0.1             -0.1             -0.2
H24   -3.322  0.059   0.545   0.0              0.1              -0.2